**Calculated isomers (gas phase, 298.15 K)**

C12H15F3O3 (±1.2 kJ/mol):

isomer: relative enthalpy (kJ/mol)
OCC[C@@H](O)[C@@H](O)Cc1ccc(C(F)(F)F)cc1: 0.0
OCC[C@@H](O)[C@H](O)Cc1ccc(C(F)(F)F)cc1: 0.7

C8H8FN (±0.8 kJ/mol):

F[N@@]1C[C@H]1c1ccccc1: 7.7
F[N@@]1C[C@@H]1c1ccccc1: 0.0

C13H16N2O2 (±3 kJ/mol):

COc1ncc(NCCCc2ccccc2)o1: 174.4
COC(=O)c1cccc2[nH]c(C(C)(C)C)nc12: 0.0
C#C[C@@](OCO)(c1cccnn1)C1CCCC1: 404.2

C10H18N2O6S (±1.2 kJ/mol):

CO[C@@]1(CSC)C[C@@H]([N+](=O)[O-])[C@](CCO)([N+](=O)[O-])C1: 10.1
CO[C@@]1(CSC)C[C@@H]([N+](=O)[O-])[C@@](CCO)([N+](=O)[O-])C1: 13.1
CO[C@@]1(CSC)C[C@H]([N+](=O)[O-])[C@@](CCO)([N+](=O)[O-])C1: 0.0
CO[C@@]1(CSC)C[C@H]([N+](=O)[O-])[C@](CCO)([N+](=O)[O-])C1: 4.9